Calculated positions (bohr), relaxed positions (bohr), forces (hartree/bohr, ±0.00018) and work on the way back, half of force times distance (hartree), distorted molecules. Atoms in the order of the SMILES, hydrogens last

C=C[C@@H](CCl)C[C@H](C=C)C(C)C

C1: at (4.984, 2.266, -5.675); relaxed (4.942, 2.273, -5.588); force (-0.0775, 0.0138, 0.0773); work (0.0050)
C2: at (2.875, 0.820, -5.174); relaxed (2.914, 0.836, -5.185); force (0.0496, 0.0285, -0.0208); work (0.0013)
C3: at (0.988, 1.268, -3.199); relaxed (0.987, 1.342, -3.169); force (-0.0083, 0.0670, -0.0012); work (0.0025)
C4: at (-1.625, 1.872, -4.310); relaxed (-1.615, 1.816, -4.304); force (0.0038, -0.0167, -0.0083); work (0.0005)
Cl5: at (-2.832, -1.043, -5.738); relaxed (-2.939, -0.959, -5.732); force (-0.0034, 0.0107, 0.0024); work (0.0006)
C6: at (0.939, -0.745, -1.315); relaxed (1.008, -0.785, -1.205); force (0.0472, -0.0282, 0.0613); work (0.0056)
C7: at (-0.874, -0.483, 0.918); relaxed (-0.932, -0.495, 0.922); force (-0.0368, 0.0119, -0.0124); work (0.0010)
C8: at (-0.554, 1.982, 2.283); relaxed (-0.558, 1.961, 2.289); force (0.0299, -0.0115, -0.0002); work (0.0001)
C9: at (-2.343, 3.661, 2.682); relaxed (-2.369, 3.659, 2.717); force (-0.0094, 0.0212, 0.0129); work (0.0003)
C10: at (-0.821, -2.750, 2.733); relaxed (-0.869, -2.795, 2.719); force (-0.0345, -0.0166, -0.0231); work (0.0014)
C11: at (-3.196, -2.817, 4.428); relaxed (-3.202, -2.840, 4.405); force (-0.0017, 0.0125, -0.0210); work (0.0001)
C12: at (1.452, -2.918, 4.289); relaxed (1.520, -2.933, 4.326); force (0.0434, 0.0077, 0.0260); work (0.0019)
H13: at (5.293, 3.979, -4.442); relaxed (5.302, 3.940, -4.457); force (0.0006, -0.0209, -0.0177); work (0.0005)
H14: at (6.269, 1.783, -6.995); relaxed (6.291, 1.824, -7.053); force (0.0389, -0.0133, -0.0434); work (0.0014)
H15: at (2.529, -0.755, -6.353); relaxed (2.598, -0.824, -6.343); force (-0.0017, -0.0182, -0.0111); work (0.0005)
H16: at (1.538, 3.106, -2.226); relaxed (1.487, 3.116, -2.228); force (-0.0056, -0.0182, -0.0077); work (0.0001)
H17: at (-2.936, 2.415, -2.829); relaxed (-2.955, 2.426, -2.874); force (-0.0018, -0.0001, -0.0023); work (0.0001)
H18: at (-1.587, 3.265, -5.843); relaxed (-1.512, 3.229, -5.789); force (0.0021, -0.0043, 0.0074); work (0.0004)
H19: at (0.630, -2.584, -2.110); relaxed (0.682, -2.586, -2.163); force (-0.0022, -0.0092, -0.0100); work (0.0002)
H20: at (2.968, -0.879, -0.404); relaxed (2.910, -0.867, -0.409); force (-0.0336, 0.0031, -0.0199); work (0.0010)
H21: at (-2.860, -0.430, 0.094); relaxed (-2.822, -0.476, 0.080); force (0.0192, -0.0032, 0.0091); work (0.0004)
H22: at (1.380, 2.347, 2.985); relaxed (1.345, 2.352, 2.954); force (-0.0111, 0.0005, -0.0036); work (0.0003)
H23: at (-4.265, 3.364, 2.102); relaxed (-4.289, 3.338, 2.081); force (-0.0055, -0.0031, -0.0048); work (0.0002)
H24: at (-2.016, 5.407, 3.737); relaxed (-1.989, 5.401, 3.714); force (0.0018, -0.0065, -0.0044); work (0.0001)
H25: at (-0.945, -4.468, 1.509); relaxed (-0.924, -4.468, 1.503); force (0.0023, 0.0103, 0.0062); work (0.0000)
H26: at (-4.922, -2.828, 3.212); relaxed (-4.931, -2.845, 3.285); force (0.0115, 0.0029, 0.0129); work (0.0004)
H27: at (-3.185, -4.503, 5.552); relaxed (-3.206, -4.517, 5.599); force (-0.0006, -0.0093, 0.0063); work (0.0002)
H28: at (-3.178, -1.181, 5.700); relaxed (-3.243, -1.185, 5.633); force (-0.0047, -0.0026, -0.0036); work (0.0003)
H29: at (3.222, -2.956, 3.179); relaxed (3.235, -2.913, 3.188); force (-0.0079, 0.0033, 0.0038); work (0.0000)
H30: at (1.508, -4.646, 5.413); relaxed (1.525, -4.669, 5.436); force (-0.0037, 0.0004, 0.0004); work (0.0000)
H31: at (1.579, -1.307, 5.657); relaxed (1.606, -1.354, 5.648); force (-0.0002, -0.0122, -0.0108); work (0.0003)

Sum of the work: 0.0265 hartree. Energy above the relaxed shape: 0.0265 hartree

CC(N)=[N+]=[N-]

C1: at (0.187, -0.269, -2.530); relaxed (0.056, -0.281, -2.448); force (-0.0741, -0.0084, 0.0015); work (0.0050)
C2: at (0.007, -0.020, 0.402); relaxed (0.103, -0.043, 0.363); force (-0.0303, 0.0429, -0.1542); work (0.0011)
N3: at (-1.354, 1.676, 1.522); relaxed (-1.452, 1.727, 1.643); force (-0.1536, 0.0557, 0.0930); work (0.0146)
N4: at (1.432, -1.382, 1.394); relaxed (1.560, -1.521, 1.675); force (0.2267, -0.2175, 0.2175); work (0.0602)
N5: at (2.945, -2.818, 2.996); relaxed (2.837, -2.802, 2.872); force (-0.1051, 0.0982, -0.1133); work (0.0135)
H6: at (0.474, 1.441, -3.645); relaxed (0.529, 1.517, -3.335); force (0.0035, 0.0025, 0.0109); work (0.0019)
H7: at (1.457, -1.753, -3.118); relaxed (1.407, -1.696, -3.084); force (0.0027, -0.0021, 0.0022); work (-0.0001)
H8: at (-1.913, -0.904, -2.983); relaxed (-1.819, -0.830, -3.106); force (0.0419, 0.0096, -0.0011); work (0.0024)
H9: at (-0.590, 2.989, 2.621); relaxed (-0.467, 3.019, 2.642); force (0.0199, 0.0077, 0.0034); work (0.0014)
H10: at (-3.119, 1.064, 2.900); relaxed (-2.752, 0.913, 2.778); force (0.0683, 0.0114, -0.0600); work (0.0153)

Sum of the work: 0.1152 hartree. Energy above the relaxed shape: 0.1328 hartree

C=C[C@@H](O/C=C\C(=C)C)B(O)O

C1: at (4.275, 5.379, -0.763); relaxed (4.275, 5.379, -0.763); force (-0.0105, -0.0007, -0.0024); work (0.0000)
C2: at (2.981, 3.683, 0.571); relaxed (2.981, 3.683, 0.571); force (0.0469, -0.0185, 0.0310); work (0.0000)
C3: at (0.411, 2.907, 0.758); relaxed (0.210, 3.209, 0.255); force (-0.0507, 0.0789, -0.1451); work (0.0535)
O4: at (-0.303, 0.546, -0.034); relaxed (-0.303, 0.546, -0.034); force (-0.0025, -0.0484, 0.0239); work (0.0000)
C5: at (0.616, -0.519, -2.186); relaxed (0.616, -0.519, -2.186); force (0.0072, 0.0063, 0.0005); work (0.0000)
C6: at (0.340, -2.963, -2.794); relaxed (0.340, -2.963, -2.794); force (-0.0020, 0.0004, 0.0026); work (0.0000)
C7: at (-0.917, -4.978, -1.386); relaxed (-0.917, -4.978, -1.386); force (0.0004, 0.0001, 0.0007); work (0.0000)
C8: at (-0.923, -7.329, -2.335); relaxed (-0.923, -7.329, -2.335); force (0.0000, -0.0002, -0.0003); work (0.0000)
C9: at (-2.188, -4.419, 1.092); relaxed (-2.188, -4.419, 1.092); force (0.0000, 0.0005, -0.0001); work (0.0000)
B10: at (-1.405, 4.073, 2.645); relaxed (-1.405, 4.073, 2.645); force (-0.0010, -0.0066, 0.0353); work (0.0000)
O11: at (-2.757, 2.363, 3.991); relaxed (-2.757, 2.363, 3.991); force (-0.0179, -0.0012, 0.0034); work (0.0000)
O12: at (-1.399, 6.550, 3.293); relaxed (-1.399, 6.550, 3.293); force (0.0010, 0.0011, -0.0040); work (0.0000)
H13: at (3.369, 6.500, -2.213); relaxed (3.369, 6.500, -2.213); force (-0.0018, 0.0005, -0.0002); work (0.0000)
H14: at (6.258, 5.713, -0.415); relaxed (6.258, 5.713, -0.415); force (-0.0006, -0.0017, 0.0008); work (0.0000)
H15: at (3.919, 2.572, 2.016); relaxed (3.919, 2.572, 2.016); force (0.0217, 0.0024, 0.0011); work (0.0000)
H16: at (-0.463, 4.214, -1.426); relaxed (-0.463, 4.214, -1.426); force (0.0119, -0.0146, 0.0527); work (0.0000)
H17: at (1.626, 0.757, -3.427); relaxed (1.626, 0.757, -3.427); force (-0.0003, 0.0018, 0.0005); work (0.0000)
H18: at (1.180, -3.499, -4.579); relaxed (1.180, -3.499, -4.579); force (-0.0009, 0.0007, -0.0006); work (0.0000)
H19: at (-0.018, -7.755, -4.116); relaxed (-0.018, -7.755, -4.116); force (0.0001, 0.0000, -0.0002); work (0.0000)
H20: at (-1.836, -8.866, -1.346); relaxed (-1.836, -8.866, -1.346); force (0.0001, 0.0002, -0.0001); work (0.0000)
H21: at (-0.846, -3.651, 2.452); relaxed (-0.846, -3.651, 2.452); force (0.0000, -0.0001, 0.0000); work (0.0000)
H22: at (-3.688, -3.028, 0.843); relaxed (-3.688, -3.028, 0.843); force (0.0000, -0.0001, 0.0001); work (0.0000)
H23: at (-3.008, -6.132, 1.873); relaxed (-3.008, -6.132, 1.873); force (-0.0003, -0.0006, 0.0000); work (0.0000)
H24: at (-2.584, 0.709, 3.253); relaxed (-2.584, 0.709, 3.253); force (-0.0004, 0.0006, 0.0023); work (0.0000)
H25: at (-2.439, 6.877, 4.743); relaxed (-2.439, 6.877, 4.743); force (-0.0006, -0.0010, -0.0020); work (0.0000)

Sum of the work: 0.0535 hartree. Energy above the relaxed shape: 0.0680 hartree

C=C(Br)/C=C\Oc1ccccc1

C1: at (0.791, -3.339, 5.593); relaxed (0.586, -3.414, 5.622); force (-0.0195, -0.0296, 0.0051); work (0.0032)
C2: at (-0.183, -1.198, 6.458); relaxed (-0.024, -1.110, 6.458); force (0.0262, 0.0719, -0.0163); work (0.0052)
Br3: at (-1.229, -0.547, 9.966); relaxed (-1.207, -0.777, 9.843); force (0.0039, -0.0129, -0.0229); work (0.0029)
C4: at (0.117, 1.392, 5.026); relaxed (0.078, 1.287, 5.110); force (-0.0307, -0.0580, 0.0687); work (0.0065)
C5: at (0.238, 1.604, 2.592); relaxed (0.407, 1.620, 2.624); force (0.0517, 0.0092, -0.0448); work (0.0037)
O6: at (1.094, -0.346, 0.989); relaxed (0.831, -0.322, 0.996); force (-0.0650, 0.0407, -0.0147); work (0.0090)
C7: at (-0.016, 0.062, -1.571); relaxed (0.310, 0.109, -1.519); force (0.1471, -0.0796, 0.0567); work (0.0236)
C8: at (-1.727, 1.701, -2.201); relaxed (-1.718, 1.585, -2.289); force (-0.0643, 0.0124, -0.0252); work (0.0001)
C9: at (-1.962, 1.773, -5.042); relaxed (-2.170, 1.887, -4.862); force (-0.2691, 0.2025, 0.2674); work (0.0636)
C10: at (-0.755, 0.680, -6.496); relaxed (-0.630, 0.714, -6.635); force (0.1516, -0.1200, -0.2856); work (0.0273)
C11: at (1.120, -0.764, -5.695); relaxed (1.380, -0.781, -5.827); force (0.1875, -0.1346, 0.0021); work (0.0254)
C12: at (1.877, -1.350, -3.225); relaxed (1.862, -1.085, -3.266); force (-0.0850, 0.0666, 0.0037); work (0.0094)
H13: at (1.454, -3.760, 3.658); relaxed (1.273, -3.647, 3.717); force (-0.0041, 0.0150, 0.0163); work (0.0017)
H14: at (0.407, -4.948, 6.792); relaxed (0.406, -5.048, 6.825); force (0.0084, -0.0060, 0.0003); work (0.0003)
H15: at (-0.104, 3.084, 6.121); relaxed (-0.141, 2.987, 6.213); force (-0.0019, 0.0025, 0.0040); work (0.0001)
H16: at (0.580, 3.568, 1.955); relaxed (0.438, 3.489, 1.793); force (-0.0089, -0.0152, -0.0110); work (0.0021)
H17: at (-3.208, 2.291, -0.663); relaxed (-2.949, 2.447, -0.905); force (0.0312, -0.0003, -0.0418); work (0.0091)
H18: at (-3.771, 2.746, -5.521); relaxed (-3.746, 3.032, -5.475); force (0.0212, 0.0016, -0.0045); work (0.0004)
H19: at (-0.787, 0.900, -8.675); relaxed (-0.993, 0.951, -8.629); force (-0.0123, -0.0033, 0.0403); work (0.0021)
H20: at (2.673, -1.802, -7.137); relaxed (2.585, -1.702, -7.193); force (-0.0498, 0.0336, 0.0268); work (0.0031)
H21: at (3.514, -2.206, -2.208); relaxed (3.420, -2.222, -2.600); force (-0.0183, 0.0036, -0.0247); work (0.0057)

Sum of the work: 0.2045 hartree. Energy above the relaxed shape: 0.1911 hartree

N[C@@H]1COOO1

N1: at (1.429, 0.041, -2.675); relaxed (1.400, 0.076, -2.639); force (-0.0343, 0.0252, 0.0290); work (0.0015)
C2: at (0.174, -0.901, -0.460); relaxed (0.224, -0.901, -0.440); force (0.0157, -0.0059, 0.0032); work (0.0004)
C3: at (-1.902, 0.838, 0.637); relaxed (-1.840, 0.842, 0.658); force (0.0164, -0.0037, -0.0063); work (0.0004)
O4: at (-0.979, 1.517, 3.033); relaxed (-0.947, 1.522, 3.089); force (-0.0040, 0.0046, 0.0164); work (0.0004)
O5: at (0.365, -0.726, 3.840); relaxed (0.411, -0.740, 3.788); force (-0.0007, 0.0047, -0.0146); work (0.0003)
O6: at (1.980, -1.045, 1.682); relaxed (1.998, -1.078, 1.627); force (-0.0071, -0.0037, -0.0090); work (0.0002)
H7: at (2.717, -1.129, -3.251); relaxed (2.707, -1.128, -3.333); force (0.0273, -0.0239, -0.0125); work (0.0004)
H8: at (2.236, 1.734, -2.251); relaxed (2.245, 1.752, -2.273); force (-0.0004, -0.0040, -0.0035); work (0.0000)
H9: at (-0.520, -2.827, -0.791); relaxed (-0.525, -2.775, -0.834); force (0.0010, 0.0068, -0.0009); work (0.0002)
H10: at (-3.651, -0.231, 0.764); relaxed (-3.645, -0.142, 0.786); force (-0.0047, 0.0068, -0.0015); work (0.0003)
H11: at (-1.958, 2.619, -0.414); relaxed (-2.031, 2.573, -0.429); force (-0.0091, -0.0068, -0.0003); work (0.0005)

Sum of the work: 0.0046 hartree. Energy above the relaxed shape: 0.0046 hartree